Calculated geometry and vibrations (isolated molecules, Å, at the energy minimum)

C[C@@H]1COC[C@H]2CCCC[C@@]21N(C)C, C12H23NO

37
C12H23NO
C 0.29 2.82 -0.49
C -0.12 1.77 0.54
C 0.81 1.81 1.75
O 2.12 1.37 1.43
C 2.10 0.01 1.04
C 1.23 -0.18 -0.19
C 1.38 -1.55 -0.86
C 0.57 -1.62 -2.16
C -0.87 -1.18 -1.94
C -0.91 0.23 -1.35
C -0.22 0.30 0.02
N -0.97 -0.43 1.09
C -2.41 -0.23 1.05
C -0.69 -1.81 1.42
H 1.26 2.60 -0.93
H 0.37 3.79 0.00
H -0.44 2.91 -1.29
H -1.11 2.05 0.91
H 0.40 1.18 2.55
H 0.91 2.83 2.12
H 1.77 -0.60 1.88
H 3.13 -0.26 0.81
H 1.63 0.53 -0.92
H 1.09 -2.37 -0.21
H 2.44 -1.70 -1.09
H 1.03 -0.96 -2.90
H 0.61 -2.63 -2.57
H -1.39 -1.88 -1.29
H -1.41 -1.19 -2.90
H -0.39 0.90 -2.04
H -1.94 0.59 -1.28
H -2.91 -0.83 0.27
H -2.82 -0.52 2.01
H -2.66 0.81 0.87
H -1.26 -2.05 2.32
H -0.98 -2.54 0.65
H 0.36 -1.96 1.65

Vibrational wavenumbers, cm⁻¹: 104, 130, 160, 179, 205, 216, 222, 280, 288, 289, 314, 330, 334, 349, 387, 400, 406, 436, 471, 493, 542, 559, 575, 648, 688, 808, 848, 865, 884, 890, 925, 937, 968, 979, 992, 1021, 1026, 1057, 1067, 1081, 1114, 1121, 1122, 1124, 1159, 1162, 1168, 1174, 1181, 1200, 1236, 1261, 1275, 1285, 1304, 1316, 1327, 1336, 1343, 1368, 1370, 1376, 1383, 1387, 1398, 1406, 1416, 1428, 1448, 1478, 1491, 1492, 1494, 1498, 1502, 1503, 1509, 1515, 1516, 1519, 1522, 1536, 2949, 2963, 3007, 3017, 3019, 3021, 3038, 3040, 3042, 3044, 3046, 3062, 3066, 3073, 3082, 3088, 3092, 3096, 3110, 3118, 3127, 3129, 3158
Zero-point energy: 9.330 eV
Entropy at 298.15 K (vibrations below 60 cm^-1 counted as 60): 460.2 J/(mol K)
Rotational constants (GHz): 0.887, 0.659, 0.603

C[C@@H]1COCCC[C@@H](C[C@@H](O)c2nc(F)ns2)[C@H]1O, C12H19FN2O3S

38
C12H19FN2O3S
C 1.25 -3.11 0.51
C 1.90 -1.75 0.25
C 2.42 -1.17 1.55
O 2.78 0.19 1.36
C 2.26 1.07 2.35
C 0.74 1.07 2.42
C 0.05 1.13 1.06
C -0.22 -0.20 0.33
C -1.46 -0.05 -0.56
C -1.39 1.05 -1.62
O -0.47 0.80 -2.65
C -2.72 1.19 -2.29
N -3.86 1.41 -1.69
C -4.81 1.46 -2.65
F -6.05 1.67 -2.28
N -4.53 1.30 -3.91
S -2.89 1.06 -3.99
C 0.96 -0.80 -0.49
O 1.71 0.22 -1.16
H 0.96 -3.58 -0.42
H 1.95 -3.77 1.02
H 0.36 -3.01 1.13
H 2.75 -1.89 -0.42
H 1.65 -1.25 2.32
H 3.29 -1.73 1.91
H 2.63 2.05 2.07
H 2.69 0.82 3.33
H 0.47 1.96 3.00
H 0.37 0.22 2.99
H -0.93 1.59 1.22
H 0.59 1.82 0.40
H -0.49 -0.94 1.09
H -1.67 -0.99 -1.07
H -2.33 0.17 0.07
H -1.18 2.01 -1.13
H 0.42 0.79 -2.27
H 0.51 -1.38 -1.30
H 2.29 0.59 -0.49

Vibrational wavenumbers, cm⁻¹: 28, 33, 60, 74, 97, 129, 138, 154, 194, 213, 235, 246, 272, 276, 290, 319, 331, 364, 385, 391, 412, 458, 479, 497, 523, 539, 577, 587, 605, 620, 653, 730, 736, 748, 770, 800, 826, 869, 876, 888, 909, 934, 944, 955, 971, 1016, 1037, 1042, 1050, 1089, 1100, 1112, 1130, 1139, 1146, 1173, 1196, 1218, 1229, 1245, 1257, 1275, 1284, 1294, 1298, 1317, 1342, 1345, 1361, 1376, 1380, 1384, 1393, 1396, 1415, 1416, 1419, 1441, 1448, 1464, 1484, 1493, 1498, 1508, 1509, 1513, 1518, 1530, 1575, 3011, 3015, 3015, 3028, 3031, 3034, 3036, 3040, 3042, 3054, 3071, 3074, 3081, 3089, 3100, 3106, 3120, 3616, 3726
Zero-point energy: 8.634 eV
Entropy at 298.15 K (vibrations below 60 cm^-1 counted as 60): 564.3 J/(mol K)
Rotational constants (GHz): 0.778, 0.152, 0.144

C[C@@H]1COc2c(F)ncc(OCc3ccccc3N(C)C)c21, C17H19FN2O2

41
C17H19FN2O2
C 0.68 0.20 -3.92
C -0.45 1.17 -3.57
C -0.28 2.55 -4.24
O 0.36 3.42 -3.27
C 0.12 2.86 -2.06
C 0.35 3.43 -0.81
F 0.85 4.66 -0.73
N 0.09 2.80 0.30
C -0.41 1.55 0.25
C -0.66 0.89 -0.95
O -1.17 -0.36 -1.07
C -1.36 -1.09 0.14
C -0.05 -1.52 0.75
C 0.93 -2.06 -0.09
C 2.19 -2.39 0.40
C 2.48 -2.17 1.74
C 1.51 -1.65 2.59
C 0.23 -1.33 2.11
N -0.78 -0.78 2.94
C -1.85 -1.72 3.23
C -0.31 -0.14 4.16
C -0.39 1.58 -2.12
H 0.66 -0.05 -4.98
H 1.65 0.64 -3.68
H 0.57 -0.72 -3.34
H -1.41 0.74 -3.83
H 0.36 2.53 -5.12
H -1.24 2.99 -4.49
H -0.60 1.08 1.21
H -1.96 -1.96 -0.16
H -1.93 -0.50 0.85
H 0.71 -2.19 -1.14
H 2.94 -2.80 -0.26
H 3.45 -2.41 2.14
H 1.74 -1.48 3.63
H -2.21 -2.19 2.32
H -2.68 -1.19 3.70
H -1.52 -2.52 3.91
H -1.14 0.41 4.60
H 0.49 0.56 3.93
H 0.05 -0.86 4.91

Vibrational wavenumbers, cm⁻¹: 20, 25, 41, 74, 93, 111, 118, 127, 146, 184, 198, 204, 235, 247, 257, 287, 308, 328, 338, 347, 380, 387, 412, 436, 467, 477, 512, 535, 561, 569, 595, 608, 636, 648, 673, 726, 738, 744, 767, 775, 780, 830, 872, 879, 906, 942, 959, 962, 974, 992, 997, 1018, 1022, 1069, 1077, 1088, 1108, 1121, 1126, 1142, 1161, 1177, 1181, 1190, 1218, 1222, 1236, 1252, 1267, 1277, 1305, 1313, 1318, 1345, 1349, 1358, 1363, 1385, 1402, 1410, 1446, 1472, 1485, 1488, 1491, 1499, 1503, 1506, 1508, 1521, 1522, 1529, 1531, 1537, 1629, 1650, 1656, 1659, 2968, 2973, 3037, 3053, 3060, 3082, 3083, 3084, 3111, 3116, 3126, 3132, 3134, 3138, 3178, 3188, 3197, 3204, 3212
Zero-point energy: 9.152 eV
Entropy at 298.15 K (vibrations below 60 cm^-1 counted as 60): 596.4 J/(mol K)
Rotational constants (GHz): 0.479, 0.182, 0.161

C[C@@H]1COc2c1ccc1c2S[C@@H](B(O)O)C1, C11H13BO3S

29
C11H13BO3S
C -0.71 -3.84 0.78
C -1.44 -2.63 0.20
C -1.32 -2.55 -1.33
O -0.21 -1.66 -1.62
C -0.06 -0.88 -0.51
C -0.77 -1.34 0.59
C -0.71 -0.66 1.80
C 0.07 0.50 1.89
C 0.78 0.94 0.79
C 0.72 0.26 -0.43
S 1.68 0.99 -1.71
C 1.75 2.55 -0.75
B 0.56 3.52 -1.14
O -0.31 3.28 -2.16
O 0.42 4.66 -0.41
C 1.71 2.13 0.72
H 0.33 -3.84 0.46
H -1.17 -4.77 0.45
H -0.73 -3.82 1.87
H -2.49 -2.66 0.49
H -2.21 -2.11 -1.78
H -1.10 -3.50 -1.81
H -1.27 -1.01 2.66
H 0.12 1.04 2.82
H 2.71 3.03 -0.99
H -0.11 2.42 -2.57
H -0.32 5.19 -0.71
H 2.71 1.82 1.06
H 1.38 2.95 1.35

Vibrational wavenumbers, cm⁻¹: 38, 52, 66, 83, 131, 192, 198, 225, 246, 253, 284, 325, 362, 398, 426, 448, 453, 512, 540, 542, 588, 601, 620, 638, 686, 724, 743, 766, 787, 804, 822, 855, 908, 943, 949, 965, 988, 1005, 1026, 1035, 1057, 1070, 1110, 1140, 1146, 1156, 1182, 1188, 1223, 1231, 1254, 1268, 1289, 1325, 1353, 1376, 1389, 1393, 1412, 1439, 1471, 1489, 1493, 1501, 1504, 1522, 1632, 1659, 3026, 3033, 3049, 3072, 3075, 3102, 3113, 3118, 3128, 3179, 3195, 3741, 3852
Zero-point energy: 6.273 eV
Entropy at 298.15 K (vibrations below 60 cm^-1 counted as 60): 497.7 J/(mol K)
Rotational constants (GHz): 1.007, 0.308, 0.277

C[C@@H]1CS[C@@H](C#N)C1, C6H9NS

17
C6H9NS
C -1.68 -0.83 0.85
C -0.38 -0.12 0.51
C -0.57 1.38 0.35
S 0.88 2.00 -0.57
C 1.43 0.32 -1.07
C 2.60 -0.10 -0.30
N 3.51 -0.46 0.31
C 0.23 -0.59 -0.80
H -2.41 -0.70 0.06
H -1.52 -1.90 0.99
H -2.11 -0.44 1.78
H 0.35 -0.29 1.31
H -0.62 1.90 1.30
H -1.47 1.60 -0.23
H 1.70 0.34 -2.12
H -0.49 -0.47 -1.61
H 0.54 -1.64 -0.76

Vibrational wavenumbers, cm⁻¹: 75, 116, 174, 234, 256, 292, 419, 420, 460, 505, 636, 746, 755, 833, 865, 899, 954, 969, 1030, 1065, 1110, 1145, 1167, 1195, 1258, 1273, 1304, 1335, 1370, 1394, 1418, 1484, 1500, 1505, 1509, 2284, 3035, 3037, 3050, 3059, 3106, 3109, 3112, 3120, 3126
Zero-point energy: 3.825 eV
Entropy at 298.15 K (vibrations below 60 cm^-1 counted as 60): 373.3 J/(mol K)
Rotational constants (GHz): 2.448, 1.443, 1.073

C[C@@H]1CS[C@H](C#N)C1, C6H9NS

17
C6H9NS
C 1.24 -1.61 0.65
C 0.01 -0.77 0.35
C -0.51 -0.98 -1.07
S -1.64 0.40 -1.42
C -1.01 1.42 -0.03
C -0.78 2.80 -0.45
N -0.58 3.89 -0.77
C 0.27 0.73 0.46
H 1.58 -1.45 1.67
H 1.03 -2.67 0.53
H 2.06 -1.35 -0.03
H -0.79 -1.03 1.04
H 0.32 -0.96 -1.78
H -1.05 -1.91 -1.18
H -1.76 1.43 0.76
H 1.10 1.01 -0.19
H 0.51 1.04 1.47

Vibrational wavenumbers, cm⁻¹: 69, 128, 157, 235, 251, 295, 421, 433, 469, 482, 549, 701, 757, 863, 880, 945, 960, 974, 1044, 1063, 1111, 1127, 1174, 1229, 1258, 1279, 1287, 1359, 1368, 1390, 1419, 1486, 1501, 1505, 1508, 2290, 3030, 3036, 3050, 3059, 3078, 3108, 3112, 3118, 3124
Zero-point energy: 3.824 eV
Entropy at 298.15 K (vibrations below 60 cm^-1 counted as 60): 374.9 J/(mol K)
Rotational constants (GHz): 3.063, 1.220, 0.938